# Electron affinities of radicals, computed (isolated molecules, 298.15 K, ±2 kJ/mol)

| radical | anion | electron affinity (kJ/mol) |
| --- | --- | --- |
| CN(C)N1CCC[CH]C1=O | CN(C)N1CCC[CH-]C1=O | 141 |
| CC(C)C(C)(C)[CH]C=O | CC(C)C(C)(C)[CH-]C=O | 185 |